**Conformers of CCN[C@H](B(O)O)C(=O)O, calculated (gas phase, atoms numbered as in the SMILES, hydrogens last, machine-learned potential, ±0.004 eV)**

conformer: shape, relative energy (eV)
1: C1-C2-N3-C4 179°; C2-N3-C4-B5 -136°; N3-C4-B5-O6 20°; C4-B5-O6-H18 179°; C4-B5-O7-H19 6°; hydrogen bond O7-H···O9 2.00 Å; hydrogen bond O10-H···N3 1.88 Å, 0.000
2: C1-C2-N3-C4 -176°; C2-N3-C4-B5 -158°; N3-C4-B5-O6 -168°; C4-B5-O6-H18 3°; C4-B5-O7-H19 -1°; hydrogen bond O7-H···N3 2.13 Å, 0.148
3: C1-C2-N3-C4 -175°; C2-N3-C4-B5 -162°; N3-C4-B5-O6 17°; C4-B5-O6-H18 -2°; C4-B5-O7-H19 -179°; hydrogen bond O6-H···N3 2.12 Å, 0.153
4: C1-C2-N3-C4 78°; C2-N3-C4-B5 -160°; N3-C4-B5-O6 17°; C4-B5-O6-H18 -3°; C4-B5-O7-H19 -179°; hydrogen bond O6-H···N3 2.11 Å, 0.187